# Computed conformers (isolated molecules, atoms numbered as in the SMILES, hydrogens last, ±0.1 kcal/mol)

## C/C=C\CS(C)(=O)=O

conformer	shape	relative energy (kcal/mol)
1	C2-C3-C4-S5 -110°; C3-C4-S5-C6 65°	0.00
2	C2-C3-C4-S5 -84°; C3-C4-S5-C6 -55°	0.34
3	C2-C3-C4-S5 -90°; C3-C4-S5-C6 -176°	0.98

18
C/C=C\CS(C)(=O)=O conformer 1, 0.00 kcal/mol
C -0.6380 2.2205 -0.0877
C -1.5426 1.0311 -0.0404
C -1.2879 -0.1632 0.5020
C -0.0201 -0.5603 1.1824
S 0.9165 -1.7480 0.2352
C 1.3729 -0.8558 -1.2198
O 0.0292 -2.8061 -0.1520
O 2.1115 -2.0438 0.9703
H -0.4588 2.5192 -1.1215
H 0.3264 2.0421 0.3814
H -1.1022 3.0723 0.4099
H -2.5148 1.1635 -0.5010
H -2.0417 -0.9366 0.4406
H -0.2106 -1.0958 2.1140
H 0.6507 0.2685 1.3951
H 0.4754 -0.5211 -1.7315
H 2.0120 -0.0224 -0.9416
H 1.9221 -1.5641 -1.8355

18
C/C=C\CS(C)(=O)=O conformer 2, 0.34 kcal/mol
C -0.2307 2.2747 -0.9681
C 0.9895 1.4753 -0.6530
C 1.0870 0.1435 -0.6056
C -0.0315 -0.8147 -0.8645
S -1.0615 -1.1162 0.5655
C 0.0798 -1.6416 1.8065
O -1.9229 -2.2191 0.2517
O -1.6245 0.1347 0.9841
H -0.0163 3.0021 -1.7510
H -0.5501 2.8283 -0.0849
H -1.0698 1.6575 -1.2755
H 1.8867 2.0425 -0.4323
H 2.0422 -0.2967 -0.3485
H 0.3250 -1.7902 -1.1900
H -0.7469 -0.4494 -1.6013
H 0.7948 -0.8455 1.9917
H 0.5678 -2.5559 1.4803
H -0.5189 -1.8292 2.6947

18
C/C=C\CS(C)(=O)=O conformer 3, 0.98 kcal/mol
C -0.6012 2.3065 -0.8632
C -0.7538 1.9794 0.5857
C -0.2103 0.9512 1.2418
C 0.6771 -0.0844 0.6253
S -0.3155 -1.4460 0.0286
C 0.8947 -2.6044 -0.5360
O -1.0549 -0.9916 -1.1133
O -1.0012 -2.0282 1.1447
H -0.2560 3.3329 -0.9903
H 0.0828 1.6364 -1.3766
H -1.5662 2.2222 -1.3633
H -1.3885 2.6460 1.1581
H -0.4441 0.8106 2.2877
H 1.2341 0.2887 -0.2322
H 1.3685 -0.5037 1.3552
H 0.3347 -3.4462 -0.9364
H 1.4931 -2.1459 -1.3185
H 1.5068 -2.9236 0.3026

## CC(=O)/C=C/C=C/C=C/c1ccc(F)cc1

conformer	shape	relative energy (kcal/mol)
1	C1-C2-C4-C5 0°; C4-C5-C6-C7 180°; C6-C7-C8-C9 179°; C8-C9-C10-C11 177°	0.00
2	C1-C2-C4-C5 180°; C4-C5-C6-C7 180°; C6-C7-C8-C9 179°; C8-C9-C10-C11 -8°	0.25
3	C1-C2-C4-C5 2°; C4-C5-C6-C7 -19°; C6-C7-C8-C9 180°; C8-C9-C10-C11 2°	3.14
4	C1-C2-C4-C5 0°; C4-C5-C6-C7 180°; C6-C7-C8-C9 23°; C8-C9-C10-C11 -168°	3.30
5	C1-C2-C4-C5 179°; C4-C5-C6-C7 179°; C6-C7-C8-C9 8°; C8-C9-C10-C11 1°	3.69

## COC(=O)C=C=CCC#N

conformer	shape	relative energy (kcal/mol)
1	C1-O2-C3-O4 0°; O2-C3-C5-C6 176°; C6-C7-C8-C9 123°	0.00
2	C1-O2-C3-O4 1°; O2-C3-C5-C6 3°; C6-C7-C8-C9 -123°	0.07
3	C1-O2-C3-O4 0°; O2-C3-C5-C6 -3°; C6-C7-C8-C9 -121°	0.08

17
COC(=O)C=C=CCC#N conformer 1, 0.00 kcal/mol
C 2.2424 2.2059 -2.2537
O 1.2300 2.1486 -1.2423
C 0.7617 0.9139 -1.0026
O 1.1476 -0.0765 -1.5669
C -0.2859 0.9647 0.0468
C -0.9415 -0.1184 0.3841
C -1.5739 -1.2125 0.7013
C -1.0772 -2.1598 1.7653
C -2.0836 -2.3703 2.8090
N -2.8907 -2.5329 3.6200
H 3.1047 1.6150 -1.9570
H 2.5051 3.2532 -2.3430
H 1.8544 1.8236 -3.1939
H -0.4948 1.9188 0.5095
H -2.4875 -1.4717 0.1807
H -0.8424 -3.1273 1.3208
H -0.1683 -1.7743 2.2218

17
COC(=O)C=C=CCC#N conformer 2, 0.07 kcal/mol
C 0.5785 2.6069 -1.8674
O 0.4488 1.5383 -0.9224
C 0.3737 1.9422 0.3527
O 0.3988 3.0964 0.6985
C 0.2537 0.8148 1.3063
C 0.2899 -0.4442 0.9441
C 0.3188 -1.6961 0.5823
C -0.9239 -2.4582 0.1916
C -1.1027 -3.6520 1.0221
N -1.2206 -4.5956 1.6791
H 1.4884 3.1694 -1.6771
H -0.2749 3.2761 -1.7996
H 0.6176 2.1300 -2.8396
H 0.1463 1.0979 2.3438
H 1.2646 -2.2222 0.5469
H -0.8540 -2.7789 -0.8482
H -1.8030 -1.8247 0.2868

17
COC(=O)C=C=CCC#N conformer 3, 0.08 kcal/mol
C 2.4775 -0.6430 -1.6200
O 1.2572 -0.6101 -0.8707
C 0.3357 -1.4888 -1.2806
O 0.4881 -2.2545 -2.1991
C -0.9121 -1.4204 -0.4829
C -1.0614 -0.6212 0.5451
C -1.2035 0.1834 1.5608
C -1.7299 1.5904 1.4143
C -0.7614 2.5740 1.9060
N 0.0086 3.3371 2.3067
H 2.2832 -0.4149 -2.6645
H 2.9367 -1.6253 -1.5487
H 3.1116 0.1125 -1.1719
H -1.7026 -2.0845 -0.8025
H -0.9255 -0.1506 2.5527
H -1.9509 1.8047 0.3709
H -2.6513 1.7112 1.9843